**Conformers, computed (isolated molecules, atoms numbered as in the SMILES, hydrogens last, ±0.4 kJ/mol)**

**COC(=O)/C(=N/O)c1nnc2ncncc2n1**

{"conformer": "1", "shape": "C1-O2-C3-O4 -1°; O2-C3-C5-N6 -4°; C5-N6-O7-H21 178°; C3-C5-C8-N9 96°", "delta_e_kj_per_mol": 0.0}
{"conformer": "2", "shape": "C1-O2-C3-O4 0°; O2-C3-C5-N6 2°; C5-N6-O7-H21 179°; C3-C5-C8-N9 88°", "delta_e_kj_per_mol": 0.0}
{"conformer": "3", "shape": "C1-O2-C3-O4 -1°; O2-C3-C5-N6 -65°; C5-N6-O7-H21 4°; C3-C5-C8-N9 -17°; hydrogen bond O7-H···N17 1.78 Å", "delta_e_kj_per_mol": 6.3}

**COC(=O)/C(=N/c1c(F)ncnc1C(F)F)[C@@H]1O[C@H]2CCC[C@H]21**

{"conformer": "1", "shape": "C1-O2-C3-O4 -1°; O2-C3-C5-N6 -2°; C5-N6-C7-C8 -74°; N12-C13-C14-F15 123°; C3-C5-C17-O18 177°", "delta_e_kj_per_mol": 0.0}
{"conformer": "2", "shape": "C1-O2-C3-O4 1°; O2-C3-C5-N6 8°; C5-N6-C7-C8 95°; N12-C13-C14-F15 121°; C3-C5-C17-O18 172°", "delta_e_kj_per_mol": 0.6}
{"conformer": "3", "shape": "C1-O2-C3-O4 0°; O2-C3-C5-N6 -177°; C5-N6-C7-C8 -74°; N12-C13-C14-F15 124°; C3-C5-C17-O18 178°", "delta_e_kj_per_mol": 8.0}
{"conformer": "4", "shape": "C1-O2-C3-O4 0°; O2-C3-C5-N6 49°; C5-N6-C7-C8 88°; N12-C13-C14-F15 125°; C3-C5-C17-O18 38°", "delta_e_kj_per_mol": 8.1}

**COC(=O)/C(=N\c1c(F)ncnc1C(F)F)[C@@H]1O[C@@H]2CCC[C@@H]21**

{"conformer": "1", "shape": "C1-O2-C3-O4 -2°; O2-C3-C5-N6 134°; C5-N6-C7-C8 -61°; N12-C13-C14-F15 125°; C3-C5-C17-O18 -32°", "delta_e_kj_per_mol": 0.0}
{"conformer": "2", "shape": "C1-O2-C3-O4 1°; O2-C3-C5-N6 177°; C5-N6-C7-C8 79°; N12-C13-C14-F15 116°; C3-C5-C17-O18 -180°", "delta_e_kj_per_mol": 0.7}
{"conformer": "3", "shape": "C1-O2-C3-O4 4°; O2-C3-C5-N6 32°; C5-N6-C7-C8 51°; N12-C13-C14-F15 -94°; C3-C5-C17-O18 172°", "delta_e_kj_per_mol": 3.1}
{"conformer": "4", "shape": "C1-O2-C3-O4 3°; O2-C3-C5-N6 21°; C5-N6-C7-C8 -95°; N12-C13-C14-F15 -9°; C3-C5-C17-O18 -180°", "delta_e_kj_per_mol": 4.6}
{"conformer": "5", "shape": "C1-O2-C3-O4 1°; O2-C3-C5-N6 -61°; C5-N6-C7-C8 -71°; N12-C13-C14-F15 123°; C3-C5-C17-O18 -31°", "delta_e_kj_per_mol": 5.4}